Reaction energies (computed, gas phase, 298.15 K, machine-learned potential, ±3 kJ/mol):

reaction                                                                                     heat of reaction (kJ/mol)  ΔG (kJ/mol)  log10 K
C=CC(NC=CS)C(F)F + C (methane) -> C=C (ethylene) + CC(NC=CS)C(F)F                            15                         12           -2.0
C=CC(NC=CS)C(F)F + [H][H] (hydrogen) -> C=CC(NCCS)C(F)F                                      -95                        -57          10.0
C=CC(NC=CS)C(F)F + BrBr (bromine) -> FC(F)C(NC=CS)C(Br)CBr                                   -104                       -52          9.1
C=CC(NC=CS)C(F)F + Cl (hydrogen chloride) -> CC(Cl)C(NC=CS)C(F)F                             -73                        -27          4.7
C=CC(NC=CSC)C(=O)OC + Br (hydrogen bromide) -> COC(=O)C(CCBr)NC=CSC                          -71                        -24          4.1
C=CC(NC=CSC)C(=O)OC + O (water) -> COC(=O)C(NC=CSC)C(C)O                                     -53                        -4           0.7
C=CC(NC=CSC)C(=O)OC + Cl (hydrogen chloride) -> COC(=O)C(CCCl)NC=CSC                         -62                        -16          2.7
C=CC(NC=CSC)C(=O)OC + BrBr (bromine) -> C=CC(NC(Br)C(Br)SC)C(=O)OC                           -110                       -60          10.5
C=CC(NC=C[N+](=O)[O-])P(C)C + C (methane) -> C=C (ethylene) + CC(NC=C[N+](=O)[O-])P(C)C      22                         18           -3.1
C=CC(NC=C[N+](=O)[O-])P(C)C + [H][H] (hydrogen) -> C=CC(NCC[N+](=O)[O-])P(C)C                -73                        -37          6.5
C=CC(NC=C[N+](=O)[O-])P(C)C + Cl (hydrogen chloride) -> CP(C)C(CCCl)NC=C[N+](=O)[O-]         -55                        -9           1.5
C=CC(NC=C[N+](=O)[O-])P(C)C + C (methane) -> C=CC (propene) + CP(C)CNC=C[N+](=O)[O-]         20                         10           -1.8
C=CC(NC=C[SiH3])C(C)C + Cl (hydrogen chloride) -> C=CC(NCC([SiH3])Cl)C(C)C                   -23                        21           -3.6
C=CC(NC=C[SiH3])C(C)C + ClCl (chlorine) -> C=CC(NC=C[SiH3])C(C)CCl + Cl (hydrogen chloride)  -118                       -115         20.1
C=CC(NC=C[SiH3])C(C)C + Br (hydrogen bromide) -> CC(C)C(CCBr)NC=C[SiH3]                      -73                        -27          4.8
C=CC(NC=C[SiH3])C(C)C + C (methane) -> C=CC (propene) + CC(C)CNC=C[SiH3]                     13                         2            -0.3